## Conformers of C=CCc1cc(-c2ccc(OC)cc2)[nH]n1, calculated (gas phase, atoms numbered as in the SMILES, hydrogens last, ±0.1 kcal/mol)

conformer: shape, ΔE (kcal/mol)
1: C1-C2-C3-C4 -120°; C2-C3-C4-C5 49°; C5-C6-C7-C8 -30°; C9-C10-O11-C12 180°, 0.00
2: C1-C2-C3-C4 -120°; C2-C3-C4-C5 53°; C5-C6-C7-C8 30°; C9-C10-O11-C12 0°, 0.03
3: C1-C2-C3-C4 -122°; C2-C3-C4-C5 62°; C5-C6-C7-C8 -23°; C9-C10-O11-C12 1°, 0.08
4: C1-C2-C3-C4 -4°; C2-C3-C4-C5 -77°; C5-C6-C7-C8 -30°; C9-C10-O11-C12 0°, 0.38
5: C1-C2-C3-C4 -5°; C2-C3-C4-C5 -77°; C5-C6-C7-C8 150°; C9-C10-O11-C12 0°, 0.38